Computed geometry (gas phase, Å, at the energy minimum)

23
C7H13NSSi
S -2.962 -0.998 0.740
H -1.314 -3.270 1.078
H 0.606 0.139 2.085
H 1.870 1.226 1.535
N 1.502 -3.171 -0.354
Si 0.220 0.895 -0.251
C 1.237 0.391 1.230
H 1.907 2.299 -1.386
C -0.967 2.248 0.220
H -0.434 3.085 0.673
C -1.465 -1.327 0.189
H -0.124 -1.221 -1.470
H -1.502 2.622 -0.653
H -1.709 1.890 0.935
C -0.805 -0.586 -0.901
H -0.374 -2.036 1.885
H 1.888 -0.457 1.014
H -1.552 -0.153 -1.566
C 0.543 -2.852 0.208
H 2.027 0.619 -1.913
C 1.327 1.415 -1.656
C -0.665 -2.414 0.905
H 0.747 1.656 -2.547

Structure: C[Si](C)(C)CC(=S)CC#N

23
C6H14OSSi
S 1.695 -0.034 -2.414
H -2.169 -2.253 0.883
C -1.789 -1.416 1.469
H -1.590 -1.780 2.478
H -1.628 0.387 -1.016
H -0.714 2.309 -2.264
C 0.175 2.100 -1.654
H 1.209 1.246 1.207
C 0.335 0.784 1.670
H 1.337 -2.345 1.653
C -0.698 -0.187 -1.068
H -0.446 1.542 1.751
C 0.372 0.607 -1.709
H 2.017 -1.593 0.206
H 0.617 0.491 2.683
C 1.104 -1.994 0.646
H 0.799 -2.855 0.050
O 1.261 2.862 -2.085
H -0.078 2.372 -0.625
H -0.877 -1.110 -1.619
Si -0.239 -0.708 0.710
H 1.886 2.240 -2.489
H -2.579 -0.666 1.536

Structure: C[Si](C)(C)CC(=S)CO